# Isomers, computed (gas phase, 298.15 K)

## C8H13FO2 (±0.2 kcal/mol)

isomer,ΔH relative to the lowest isomer listed (kcal/mol)
COC(=O)[C@H]1CC[C@@H](F)CC1,0.1
COC(=O)[C@H]1CC[C@H](F)CC1,0.0

## C12H16FNO (±0.2 kcal/mol)

isomer,ΔH relative to the lowest isomer listed (kcal/mol)
COC/C=C\N(C)Cc1ccc(F)cc1,3.9
COC/C=C/N(C)Cc1ccc(F)cc1,0.0

## C8H7NOS (±0.5 kcal/mol)

isomer,ΔH relative to the lowest isomer listed (kcal/mol)
C=C[C@@H](OC#N)c1cccs1,23.8
C=C[C@@H](SC#N)c1ccco1,21.6
NC(=O)[C@@H]1C=C1c1cccs1,20.9
C=C[C@@H](N=C=O)c1cccs1,0.0

## C15H12N2O2 (±0.3 kcal/mol)

isomer,ΔH relative to the lowest isomer listed (kcal/mol)
C#Cc1cccc([C@@H](O)c2ccccc2/C=N\O)n1,1.9
C#Cc1cccc([C@@H](O)c2ccccc2/C=N/O)n1,0.0

## C7H8O5S (±0.6 kcal/mol)

isomer,ΔH relative to the lowest isomer listed (kcal/mol)
C#CCC(=O)OC(=O)CS(C)(=O)=O,36.8
COC(=O)c1ccc(S(C)(=O)=O)o1,19.0
COC(=O)c1occc1S(C)(=O)=O,18.3
CC(=O)Oc1ccc(S(C)(=O)=O)o1,18.0
CC(=O)Oc1cocc1S(C)(=O)=O,17.4
COC(=O)c1cocc1S(C)(=O)=O,16.0
O=S(=O)(O)OCOc1ccccc1,1.9
O=S(=O)(O)Oc1ccc(CO)cc1,1.5
Cc1oc(C(=O)O)cc1S(C)(=O)=O,0.0

## C9H15NO2 (±0.2 kcal/mol)

isomer,ΔH relative to the lowest isomer listed (kcal/mol)
CC(=O)N[C@@H]1CCCC[C@H]1C=O,0.8
CC(=O)N[C@@H]1CCCC[C@@H]1C=O,0.0

## C5H10N4O5S (±0.7 kcal/mol)

isomer,ΔH relative to the lowest isomer listed (kcal/mol)
C/C(=N\O)N(OC=O)[C@@H]1N[C@@H]1S(N)(=O)=O,12.5
O=S(=O)(NC[C@@H](O)CCO)c1nnon1,0.0

## C7H12BNO5 (±0.2 kcal/mol)

isomer,ΔH relative to the lowest isomer listed (kcal/mol)
NC(=O)[C@@H]1CCC[C@@]1(B(O)O)C(=O)O,0.2
NC(=O)[C@@H]1CCC[C@]1(B(O)O)C(=O)O,0.0